Electron affinities of radicals, computed (isolated molecules, 298.15 K, from a machine-learned potential, ±2 kJ/mol)

radical: anion; electron affinity (kJ/mol)
CN(C)c1ccc2cccc([NH])c2c1: CN(C)c1ccc2cccc([NH-])c2c1; 161
CN(C)c1ccc2cccc([O])c2c1: CN(C)c1ccc2cccc([O-])c2c1; 206
CN(C)c1ccc2cccc([S])c2c1: CN(C)c1ccc2cccc([S-])c2c1; 228
CN(C)c1cccc2ccc(C([O])=O)cc12: CN(C)c1cccc2ccc(C(=O)[O-])cc12; 350
CN(C)c1cccc2ccc(C([NH])=O)cc12: CN(C)c1cccc2ccc(C([NH-])=O)cc12; 297